Reaction enthalpies from bond strengths (calculated, isolated molecules, 298.15 K, bond dissociation enthalpies in kcal/mol, ±0.7 kcal/mol)

O=CC(Cc1ccc(Cl)cc1)c1ccco1 + hydrogen peroxide, OO -> Oc1ccc(Cl)cc1 + O=CC(CO)c1ccco1; broken C-C in O=CC(Cc1ccc(Cl)cc1)c1ccco1 105.2, O-O in hydrogen peroxide, OO 50.1; formed C-O in Oc1ccc(Cl)cc1 111.5, C-O in O=CC(CO)c1ccco1 96.5; ΔH 155.3 - 208.0 = -52.7 kcal/mol